**Electron affinities of radicals, calculated (gas phase, 298.15 K, from a machine-learned potential, ±2 kJ/mol)**

radical,anion,electron affinity (kJ/mol)
C(=CC1CC[N]C1)NCC1CCCCN1,C(=CC1CC[N-]C1)NCC1CCCCN1,80.7
CCC[N]CCO,CCC[N-]CCO,121.9
C(=CC1CCNC1)[N]CC1CCCCN1,C(=CC1CCNC1)[N-]CC1CCCCN1,136.1
C(=CC1CCNC1)NCC1CCCC[N]1,C(=CC1CCNC1)NCC1CCCC[N-]1,138.3
CC(C)(C)N1CC(c2ccccc2)[CH]C1=O,CC(C)(C)N1CC(c2ccccc2)[CH-]C1=O,167.8
CCCNCC[O],CCCNCC[O-],194.6
CC[C]1CC(S(C)(=O)=O)CCC1=O,CC[C-]1CC(S(C)(=O)=O)CCC1=O,195.6
CCC1C[C](S(C)(=O)=O)CCC1=O,CCC1C[C-](S(C)(=O)=O)CCC1=O,211.3
CCC1CC(S(C)(=O)=O)C[CH]C1=O,CCC1CC(S(C)(=O)=O)C[CH-]C1=O,212.7
[CH2]S(=O)(=O)C1CCC(=O)C(CC)C1,[CH2-]S(=O)(=O)C1CCC(=O)C(CC)C1,249.5
CCOC1CCCC(NCC[Si](C)([CH]C=O)c2coc(C)n2)C1,CCOC1CCCC(NCC[Si](C)([CH-]C=O)c2coc(C)n2)C1,251.2
[CH2]S(=O)(=O)c1cc2ccc(Cl)cc2o1,[CH2-]S(=O)(=O)c1cc2ccc(Cl)cc2o1,269.5
CC1=N[N]C(Cc2ccccc2)=C1,Cc1cc(Cc2ccccc2)[n-]n1,270.4
COCOC([O])=O,COCOC(=O)[O-],372.9